Geometry and vibrations of O=C(CCCO)/N=C\C(F)(F)F, C6H8F3NO2, computed (gas phase, Å, at the energy minimum):

20
O=C(CCCO)/N=C\C(F)(F)F
O 1.172 0.017 -1.609
C 1.167 0.377 -0.459
C 0.234 1.399 0.135
C -0.920 1.749 -0.791
C -1.921 0.621 -0.925
O -2.463 0.372 0.369
N 2.189 -0.041 0.429
C 2.218 -1.164 0.999
C 1.159 -2.248 0.903
F -0.030 -1.773 0.543
F 1.519 -3.183 0.026
F 1.022 -2.838 2.093
H 0.840 2.279 0.362
H -0.136 1.022 1.089
H -0.538 1.998 -1.780
H -1.435 2.625 -0.397
H -1.430 -0.272 -1.317
H -2.711 0.913 -1.621
H -2.999 -0.421 0.326
H 3.064 -1.432 1.625

Harmonic vibrations (cm^-1): 24, 40, 49, 83, 129, 153, 185, 231, 246, 255, 323, 389, 432, 457, 516, 539, 573, 599, 658, 736, 777, 847, 884, 904, 925, 962, 1072, 1078, 1108, 1133, 1199, 1204, 1217, 1241, 1279, 1307, 1327, 1385, 1404, 1417, 1454, 1462, 1476, 1536, 1755, 1782, 3026, 3052, 3060, 3076, 3099, 3115, 3145, 3865
Zero-point energy: 91.8 kcal/mol
Entropy at 298.15 K (vibrations below 60 cm^-1 counted as 60): 464.6 J/(mol K)
Rotational constants (GHz): 1.440, 0.623, 0.525